**Computed conformers (gas phase, atoms numbered as in the SMILES, hydrogens last, ±0.1 kcal/mol)**

C=C(C)/C=C/[C@@H]1C[C@@H]1C1CC1

conformer: shape | ΔE (kcal/mol)
1: C1-C2-C4-C5 180°; C4-C5-C6-C7 -21°; C7-C8-C9-C10 113° | 0.00
2: C1-C2-C4-C5 -179°; C4-C5-C6-C7 -26°; C7-C8-C9-C10 -8° | 0.19
3: C1-C2-C4-C5 179°; C4-C5-C6-C7 118°; C7-C8-C9-C10 180° | 1.05
4: C1-C2-C4-C5 180°; C4-C5-C6-C7 -159°; C7-C8-C9-C10 -123° | 1.95

C=C(C)/C=C/[C@@H]1C[C@H]1C1CC1

1: C1-C2-C4-C5 -180°; C4-C5-C6-C7 -15°; C7-C8-C9-C10 -56° | 0.00
2: C1-C2-C4-C5 180°; C4-C5-C6-C7 -19°; C7-C8-C9-C10 54° | 0.21
3: C1-C2-C4-C5 -180°; C4-C5-C6-C7 92°; C7-C8-C9-C10 -56° | 0.31
4: C1-C2-C4-C5 -180°; C4-C5-C6-C7 93°; C7-C8-C9-C10 57° | 0.38
5: C1-C2-C4-C5 180°; C4-C5-C6-C7 -15°; C7-C8-C9-C10 -115° | 0.44

C[C@@H](OC[C@@H]1CCCC[C@@H]1C(N)=O)C1CCCCCC1

1: C1-C2-O3-C4 -172°; C2-O3-C4-C5 175°; O3-C4-C5-C6 73°; C9-C10-C11-N12 -38°; C10-C11-N12-H37 -170°; C4 on C5 axial; C11 on C10 equatorial | 0.00
2: C1-C2-O3-C4 -80°; C2-O3-C4-C5 176°; O3-C4-C5-C6 -161°; C9-C10-C11-N12 172°; C10-C11-N12-H37 30°; C4 on C5 axial; C11 on C10 equatorial | 0.63
3: C1-C2-O3-C4 -65°; C2-O3-C4-C5 -166°; O3-C4-C5-C6 -55°; C9-C10-C11-N12 156°; C10-C11-N12-H37 -2°; C4 on C5 axial; C11 on C10 equatorial | 0.69
4: C1-C2-O3-C4 -84°; C2-O3-C4-C5 -179°; O3-C4-C5-C6 -60°; C9-C10-C11-N12 -6°; C10-C11-N12-H37 176°; C4 on C5 axial; C11 on C10 equatorial | 1.07
5: C1-C2-O3-C4 -165°; C2-O3-C4-C5 173°; O3-C4-C5-C6 -178°; C9-C10-C11-N12 80°; C10-C11-N12-H37 176° | 3.01

C[C@@H](OC[C@@H]1CCCC[C@H]1C(N)=O)C1CCCCCC1

1: C1-C2-O3-C4 -57°; C2-O3-C4-C5 -159°; O3-C4-C5-C6 -156°; C9-C10-C11-N12 46°; C10-C11-N12-H37 166°; C4 on C5 equatorial; C11 on C10 equatorial | 0.00
2: C1-C2-O3-C4 -67°; C2-O3-C4-C5 177°; O3-C4-C5-C6 64°; C9-C10-C11-N12 59°; C10-C11-N12-H37 -16°; C4 on C5 equatorial; C11 on C10 equatorial | 0.24
3: C1-C2-O3-C4 -90°; C2-O3-C4-C5 -89°; O3-C4-C5-C6 -71°; C9-C10-C11-N12 68°; C10-C11-N12-H37 -171°; C4 on C5 equatorial; C11 on C10 equatorial | 0.64
4: C1-C2-O3-C4 -166°; C2-O3-C4-C5 153°; O3-C4-C5-C6 62°; C9-C10-C11-N12 50°; C10-C11-N12-H37 -175°; C4 on C5 equatorial; C11 on C10 equatorial | 0.82
5: C1-C2-O3-C4 -61°; C2-O3-C4-C5 -67°; O3-C4-C5-C6 -57°; C9-C10-C11-N12 68°; C10-C11-N12-H37 -15°; C4 on C5 equatorial; C11 on C10 equatorial | 2.15

C[C@@H](OC[C@H]1CCCC[C@H]1C(N)=O)C1CCCCCC1

1: C1-C2-O3-C4 -88°; C2-O3-C4-C5 172°; O3-C4-C5-C6 -69°; C9-C10-C11-N12 3°; C10-C11-N12-H37 175°; C4 on C5 axial; C11 on C10 equatorial | 0.00
2: C1-C2-O3-C4 -77°; C2-O3-C4-C5 -172°; O3-C4-C5-C6 59°; C9-C10-C11-N12 -159°; C10-C11-N12-H37 -5°; C4 on C5 axial; C11 on C10 equatorial | 0.52
3: C1-C2-O3-C4 -154°; C2-O3-C4-C5 -160°; O3-C4-C5-C6 66°; C9-C10-C11-N12 -90°; C10-C11-N12-H37 170°; C4 on C5 equatorial; C11 on C10 axial | 0.96
4: C1-C2-O3-C4 -79°; C2-O3-C4-C5 164°; O3-C4-C5-C6 -63°; C9-C10-C11-N12 -111°; C10-C11-N12-H37 -175°; C4 on C5 equatorial; C11 on C10 axial | 1.46
5: C1-C2-O3-C4 -124°; C2-O3-C4-C5 79°; O3-C4-C5-C6 61°; C9-C10-C11-N12 -165°; C10-C11-N12-H37 174°; C4 on C5 axial; C11 on C10 equatorial | 2.94

CC#C[C@@H](Nc1ccc(C#N)cc1)C(=O)O

1: C3-C4-N5-C6 -82°; C4-N5-C6-C7 -164°; C3-C4-C14-O15 -124°; C4-C14-O16-H26 180° | 0.00
2: C3-C4-N5-C6 -179°; C4-N5-C6-C7 -162°; C3-C4-C14-O15 -94°; C4-C14-O16-H26 -177° | 0.70
3: C3-C4-N5-C6 -155°; C4-N5-C6-C7 -25°; C3-C4-C14-O15 84°; C4-C14-O16-H26 -5° | 1.64
4: C3-C4-N5-C6 75°; C4-N5-C6-C7 164°; C3-C4-C14-O15 6°; C4-C14-O16-H26 -180° | 2.74
5: C3-C4-N5-C6 48°; C4-N5-C6-C7 26°; C3-C4-C14-O15 27°; C4-C14-O16-H26 8° | 2.92